Calculated vibrations of COC(=O)[C@@H](Cl)O[C@@H]1CCCCC[C@H]1OC(F)(F)F, C11H16ClF3O4 (isolated molecules, harmonic)

Harmonic vibrations (cm^-1): 18, 31, 35, 43, 56, 68, 82, 100, 140, 150, 164, 176, 199, 213, 244, 275, 290, 314, 345, 362, 396, 410, 434, 461, 480, 507, 528, 572, 631, 654, 681, 705, 747, 765, 780, 810, 875, 878, 893, 907, 934, 973, 1033, 1035, 1046, 1072, 1077, 1084, 1139, 1147, 1157, 1167, 1177, 1186, 1210, 1221, 1222, 1235, 1271, 1282, 1295, 1311, 1320, 1336, 1349, 1350, 1361, 1378, 1388, 1389, 1397, 1407, 1413, 1446, 1483, 1494, 1495, 1498, 1502, 1506, 1513, 1516, 1804, 3029, 3029, 3033, 3038, 3043, 3049, 3066, 3068, 3073, 3084, 3089, 3093, 3104, 3110, 3151, 3188
Zero-point energy: 7.519 eV
Entropy at 298.15 K (vibrations below 60 cm^-1 counted as 60): 603.8 J/(mol K)
Rotational constants (GHz): 0.396, 0.255, 0.188